Reaction energies (calculated, isolated molecules, 298.15 K, ±3 kJ/mol)

reaction: type | heat of reaction (kJ/mol)
C=Cc1ccc2ccc(NC(C)=O)nc2c1 + bromine, BrBr → CC(=O)Nc1ccc2ccc(C(Br)CBr)cc2n1: addition of bromine to the C=C bond | -110.1
C=Cc1ccc2ccc(NC(C)=O)nc2c1 + hydrogen bromide, Br → CC(=O)Nc1ccc2ccc(CCBr)cc2n1: addition of hydrogen bromide to the C=C bond | -61.6
C=Cc1ccc2ccc(NC(C)=O)nc2c1 + water, O → CC(=O)Nc1ccc2ccc(CCO)cc2n1: addition of water to the C=C bond | -30.8
C=Cc1ccc2ccc(NC(C)=O)nc2c1 + hydrogen chloride, Cl → CC(=O)Nc1ccc2ccc(C(C)Cl)cc2n1: addition of hydrogen chloride to the C=C bond | -58.8
C=Cc1ccc2ccc(NC(C)=O)nc2c1 + 1,3-butadiene, C=CC=C → CC(=O)Nc1ccc2ccc(C3CC=CCC3)cc2n1: Diels-Alder reaction with 1,3-butadiene | -156.4
C=Cc1ccc2ccc(NC(C)=O)nc2c1 + chlorine, ClCl → C=Cc1ccc2ccc(NC(=O)CCl)nc2c1 + hydrogen chloride, Cl: chlorination of a saturated carbon | -109.5
C=Cc1ccc2ccc(NC(C)=O)nc2c1 + water, O → CC(=O)Nc1ccc2ccc(C(C)O)cc2n1: addition of water to the C=C bond | -40.5
C=Cc1ccc2ccc(NC(C)=O)nc2c1 + nitric acid, O[N+](=O)[O-] → C=Cc1cc2nc(NC(C)=O)ccc2cc1[N+](=O)[O-] + water, O: nitration of the aromatic ring with nitric acid | -108.6
C=Cc1ccc2ccc(O)cc2n1 + hydrogen bromide, Br → CC(Br)c1ccc2ccc(O)cc2n1: addition of hydrogen bromide to the C=C bond | -69.5
C=Cc1ccc2ccc(O)cc2n1 + hydrogen chloride, Cl → CC(Cl)c1ccc2ccc(O)cc2n1: addition of hydrogen chloride to the C=C bond | -60.7
C=Cc1ccc2ccc(O)cc2n1 + nitric acid, O[N+](=O)[O-] → C=Cc1nc2cc(O)ccc2cc1[N+](=O)[O-] + water, O: nitration of the aromatic ring with nitric acid | -105.5
C=Cc1ccc2ccc(O)cc2n1 + bromine, BrBr → Oc1ccc2ccc(C(Br)CBr)nc2c1: addition of bromine to the C=C bond | -113.5
C=Cc1ccc2ccc(O)cc2n1 + methane, C → ethylene, C=C + Cc1ccc2ccc(O)cc2n1: exchange of groups with methane | 27.1
C=Cc1ccc2ccc(O)cc2n1 + water, O → OCCc1ccc2ccc(O)cc2n1: addition of water to the C=C bond | -40.7
C=Cc1ccc2ccc(O)cc2n1 + water, O → CC(O)c1ccc2ccc(O)cc2n1: addition of water to the C=C bond | -51.5
C=Cc1ccc2ccc(O)cc2n1 + hydrogen bromide, Br → Oc1ccc2ccc(CCBr)nc2c1: addition of hydrogen bromide to the C=C bond | -65.5
C=Cc1ccc2ccc(O)nc2c1 + chlorine, ClCl → C=Cc1ccc2c(Cl)cc(O)nc2c1 + hydrogen chloride, Cl: chlorination of the aromatic ring | -121.5
C=Cc1ccc2ccc(O)nc2c1 + water, O → CC(O)c1ccc2ccc(O)nc2c1: addition of water to the C=C bond | -40.6
C=Cc1ccc2ccc(O)nc2c1 + water, O → OCCc1ccc2ccc(O)nc2c1: addition of water to the C=C bond | -30.7
C=Cc1ccc2ccc(O)nc2c1 + hydrogen bromide, Br → Oc1ccc2ccc(CCBr)cc2n1: addition of hydrogen bromide to the C=C bond | -61.8
C=Cc1ccc2ccc(O)nc2c1 + chlorine, ClCl → C=Cc1ccc2ccc(O)nc2c1Cl + hydrogen chloride, Cl: chlorination of the aromatic ring | -112.2
C=Cc1ccc2ccc(O)nc2c1 + hydrogen bromide, Br → CC(Br)c1ccc2ccc(O)nc2c1: addition of hydrogen bromide to the C=C bond | -68.2
C=Cc1ccc2ccc(O)nc2c1 + bromine, BrBr → Oc1ccc2ccc(C(Br)CBr)cc2n1: addition of bromine to the C=C bond | -110.1
C=Cc1ccc2ccc(O)nc2c1 + hydrogen, [H][H] → CCc1ccc2ccc(O)nc2c1: hydrogenation of the C=C bond | -117.5